Bond lengths and angles of CP(C)[C@@H](O)/C=C/C(=O)CN (computed, gas phase, atoms numbered as in the SMILES, hydrogens last)

bond,length (Å)
C1-P2,1.839
P2-C3,1.833
P2-C4,1.878
C4-O5,1.417
C4-C6,1.485
C6=C7,1.336
C7-C8,1.483
C8=O9,1.215
C8-C10,1.519
C10-N11,1.445
C1-H12,1.089
C1-H13,1.090
C1-H14,1.092
C3-H15,1.090
C3-H16,1.088
C3-H17,1.090
C4-H18,1.098
O5-H19,0.959
C6-H20,1.084
C7-H21,1.082
C10-H22,1.094
C10-H23,1.093
N11-H24,1.012
N11-H25,1.012

angle,value (degrees)
C1-P2-C3,99.5
C1-P2-C4,98.6
C3-P2-C4,99.2
P2-C4-O5,115.4
P2-C4-C6,108.1
O5-C4-C6,109.3
C4-C6-C7,124.7
C6-C7-C8,120.6
C7-C8-O9,122.9
C7-C8-C10,115.6
O9-C8-C10,121.4
C8-C10-N11,116.0